Calculated vibrations (gas phase, harmonic)

**NN[C@H]1COC[C@H](NC(=O)N[C@]23CCC[C@@H]2CCC[C@@H]3[N+](=O)[O-])C1, C15H27N5O4**

Vibrational wavenumbers, cm⁻¹: 18, 29, 44, 52, 73, 90, 104, 134, 145, 156, 174, 185, 200, 226, 232, 242, 266, 280, 286, 304, 316, 341, 365, 375, 382, 413, 440, 461, 467, 480, 494, 497, 526, 543, 559, 591, 634, 660, 714, 727, 747, 770, 775, 799, 831, 843, 861, 873, 882, 895, 898, 908, 917, 924, 933, 945, 973, 982, 1005, 1006, 1021, 1030, 1034, 1069, 1075, 1088, 1093, 1100, 1116, 1123, 1135, 1152, 1165, 1178, 1191, 1198, 1208, 1217, 1220, 1224, 1244, 1256, 1272, 1276, 1297, 1300, 1303, 1310, 1324, 1328, 1333, 1339, 1345, 1350, 1356, 1362, 1372, 1374, 1376, 1381, 1392, 1404, 1410, 1415, 1434, 1482, 1492, 1495, 1496, 1498, 1499, 1506, 1510, 1511, 1514, 1529, 1570, 1594, 1673, 1772, 2972, 2979, 2998, 3010, 3029, 3042, 3043, 3051, 3058, 3059, 3066, 3087, 3090, 3092, 3097, 3102, 3110, 3116, 3122, 3135, 3136, 3150, 3436, 3453, 3572, 3588, 3608
Zero-point energy: 279.5 kcal/mol
Entropy at 298.15 K (vibrations below 60 cm^-1 counted as 60): 640.2 J/(mol K)
Rotational constants (GHz): 0.388, 0.177, 0.164

**CP(C)C[C@](C)(F)c1nc(C(=O)C(F)(F)N(N)C#CCN)ns1, C12H17F3N5OPS**

Vibrational wavenumbers, cm⁻¹: 17, 26, 38, 41, 49, 56, 60, 73, 84, 100, 115, 136, 147, 167, 185, 197, 204, 222, 230, 235, 246, 246, 250, 274, 292, 297, 302, 325, 329, 341, 359, 367, 418, 436, 440, 478, 490, 528, 562, 573, 597, 622, 665, 688, 703, 724, 729, 742, 766, 799, 821, 836, 838, 866, 876, 898, 908, 942, 947, 968, 973, 1011, 1026, 1066, 1088, 1103, 1123, 1175, 1177, 1192, 1235, 1247, 1293, 1304, 1305, 1314, 1319, 1330, 1334, 1346, 1366, 1408, 1430, 1438, 1464, 1469, 1471, 1477, 1485, 1491, 1497, 1502, 1537, 1656, 1670, 1808, 2318, 3005, 3018, 3025, 3032, 3049, 3076, 3096, 3107, 3113, 3122, 3137, 3138, 3141, 3471, 3493, 3579, 3580
Zero-point energy: 186.6 kcal/mol
Entropy at 298.15 K (vibrations below 60 cm^-1 counted as 60): 723.7 J/(mol K)
Rotational constants (GHz): 0.267, 0.192, 0.143